# Electron affinities of radicals (calculated, isolated molecules, 298.15 K, machine-learned potential, ±2 kJ/mol)

radical	anion	electron affinity (kJ/mol)
COc1nc(C[O])cs1	COc1nc(C[O-])cs1	210.1
COc1nc(C([O])=O)cs1	COc1nc(C(=O)[O-])cs1	349.1